Tautomeric equilibria, computed (gas phase, 298.15 K, ±4 kJ/mol)

tautomer A: tautomer B; ΔH (A to B) (kJ/mol); ΔG (A to B) (kJ/mol)
- C=C(O)NC1CCCC(Cc2cccc(C#CSCCC)c2)CC1: CCCSC#Cc1cccc(CC2CCCC(NC(C)=O)CC2)c1; -109.4; -115.9
- CCCSC#Cc1cccc(CC2CCCC(N=C(C)O)CC2)c1: CCCSC#Cc1cccc(CC2CCCC(NC(C)=O)CC2)c1; -56.0; -58.3